**Bonds broken and formed, computed (isolated molecules, 298.15 K, bond dissociation enthalpies in kJ/mol, machine-learned potential, ±2 kJ/mol)**

O=C(O)c1cccc(CCO)c1 + S → O=C(O)c1cccc(S)c1 + CCO: ΔH 23.5 kJ/mol
  broken: C-C in O=C(O)c1cccc(CCO)c1 436.7, S-H in S 380.5
  formed: C-S in O=C(O)c1cccc(S)c1 367.4, C-H in CCO 426.3

CCCC(=O)Nc1cccc(SC)c1 + C → CCCC + CSc1cccc(NC=O)c1: ΔH 38.0 kJ/mol
  broken: C-C in CCCC(=O)Nc1cccc(SC)c1 367.3, C-H in C 438.0
  formed: C-C in CCCC 373.9, C-H in CSc1cccc(NC=O)c1 393.4